Relaxed molecules: calculated positions (Å); atoms in the order of the SMILES, hydrogens last

CS/C=C/C=C\C=C/c1ccc([N+](=O)[O-])cc1

{"atoms": ["C", "S", "C", "C", "C", "C", "C", "C", "C", "C", "C", "C", "N", "O", "O", "C", "C", "H", "H", "H", "H", "H", "H", "H", "H", "H", "H", "H", "H", "H"],
 "positions": [[-1.788, 2.625, 4.952], [-1.496, 1.087, 5.83], [-1.006, 0.032, 4.548], [-0.898, 0.308, 3.234], [-0.472, -0.695, 2.285], [-0.361, -0.536, 0.945], [-0.733, 0.661, 0.222], [-0.514, 0.916, -1.086], [0.242, 0.097, -2.039], [-0.188, 0.037, -3.37], [0.492, -0.717, -4.313], [1.627, -1.406, -3.913], [2.358, -2.203, -4.903], [3.345, -2.814, -4.522], [1.936, -2.208, -6.05], [2.103, -1.35, -2.612], [1.407, -0.594, -1.681], [-0.877, 2.969, 4.466], [-2.091, 3.35, 5.702], [-2.585, 2.509, 4.221], [-0.771, -0.961, 4.912], [-1.126, 1.299, 2.869], [-0.214, -1.662, 2.7], [-0.012, -1.379, 0.365], [-1.298, 1.407, 0.767], [-0.961, 1.811, -1.502], [-1.075, 0.584, -3.664], [0.162, -0.778, -5.338], [3.006, -1.879, -2.352], [1.787, -0.512, -0.674]]}

O=C(O)[C@@H](Cl)CB(O)O

{"atoms": ["O", "C", "O", "C", "Cl", "C", "B", "O", "O", "H", "H", "H", "H", "H", "H"],
 "positions": [[-1.89, -0.014, -0.365], [-1.412, -0.045, 0.738], [-2.043, 0.395, 1.834], [-0.024, -0.567, 1.049], [-0.225, -2.089, 1.98], [0.773, -0.793, -0.214], [0.951, 0.541, -1.043], [1.19, 0.576, -2.384], [0.91, 1.72, -0.365], [-2.916, 0.694, 1.549], [0.466, 0.131, 1.721], [1.756, -1.181, 0.062], [0.284, -1.562, -0.814], [1.157, -0.284, -2.803], [1.023, 2.476, -0.945]]}